Conformers of ONc1cccc(B(O)O)c1 (calculated, gas phase, atoms numbered as in the SMILES, hydrogens last, ±0.1 kcal/mol)

conformer: shape, ΔE (kcal/mol)
- 1: H12-O1-N2-C3 -123°; O1-N2-C3-C4 29°; C6-C7-B8-O9 -179°; C7-B8-O9-H17 180°; C7-B8-O10-H18 180°, 0.00
- 2: H12-O1-N2-C3 -121°; O1-N2-C3-C4 -154°; C6-C7-B8-O9 179°; C7-B8-O9-H17 180°; C7-B8-O10-H18 180°, 0.33